Reaction energies (computed, isolated molecules, 298.15 K, machine-learned potential, ±2 kJ/mol)

reaction: reaction enthalpy (kJ/mol); ΔG (kJ/mol)
CC(C)S(C)(=O)=O + ClCl -> CC(C)S(=O)(=O)CCl + Cl: -98; -95
CC(C)S(C)(=O)=O + C -> CC + CCS(C)(=O)=O: 19; 15
C#Cc1ccc(F)cc1 + C -> C#C + Cc1ccc(F)cc1: 34; 29
C#Cc1ccc(F)cc1 + ClCl -> C#Cc1ccc(F)cc1Cl + Cl: -115; -115
CCCCSC + ClCl -> CCC(Cl)CSC + Cl: -134; -130
CCCCSC + ClCl -> CSCCCCCl + Cl: -123; -117
N#Cc1cnc(F)nn1 + O[N+](=O)[O-] -> N#Cc1nnc(F)nc1[N+](=O)[O-] + O: -70; -65
N#Cc1cnc(F)nn1 + O -> NC(=O)c1cnc(F)nn1: -114; -66
N#Cc1coc(Cl)n1 + O[N+](=O)[O-] -> N#Cc1nc(Cl)oc1[N+](=O)[O-] + O: -69; -65
N#Cc1coc(Cl)n1 + C -> C#N + Cc1coc(Cl)n1: 10; 7
C=CC[SiH2]CO + Br -> CC(Br)C[SiH2]CO: -76; -32
C=CC[SiH2]CO + Cl -> CC(Cl)C[SiH2]CO: -71; -24